Computed forces (±0.009 eV/Å), one bond to hydrogen stretched or pressed. Atoms in the order of the SMILES, hydrogens last

| molecule | bond | relaxed length (Å) | length (Å) | force on H, away from its neighbour (eV/Å) | energy above the relaxed shape (eV) |
| --- | --- | --- | --- | --- | --- |
| C#CC/C=C/N(C)CS | C8–H18 | 1.088 | 0.957 | 6.415 | 0.367 |
| C(=C/C=C/C1CC1)/C=C/C1CC1 | C4–H16 | 1.086 | 0.956 | 6.523 | 0.375 |